# Calculated conformers (isolated molecules, atoms numbered as in the SMILES, hydrogens last, ±0.4 kJ/mol)

## Nc1ccc2cc(C(=O)O)oc2c1

conformer: shape | ΔE (kJ/mol)
- 1: H14-N1-C2-C3 158°; C6-C7-C8-O9 180°; C7-C8-O10-H19 180° | 0.0
- 2: H14-N1-C2-C3 -158°; C6-C7-C8-O9 0°; C7-C8-O10-H19 180° | 0.1
- 3: H14-N1-C2-C3 158°; C6-C7-C8-O9 -1°; C7-C8-O10-H19 0° | 6.0
- 4: H14-N1-C2-C3 27°; C6-C7-C8-O9 -171°; C7-C8-O10-H19 5° | 23.0

## Nc1ccc2cc(C3CC3)oc2c1

- 1: H14-N1-C2-C3 155°; C6-C7-C8-C9 -89° | 0.0
- 2: H14-N1-C2-C3 29°; C6-C7-C8-C9 34° | 3.8

## O=C(O)c1cc2ccc(-c3ccccc3)cc2o1

- 1: O1-C2-O3-H19 0°; O1-C2-C4-C5 -1°; C8-C9-C10-C11 -39° | 0.0
- 2: O1-C2-O3-H19 0°; O1-C2-C4-C5 -179°; C8-C9-C10-C11 141° | 0.2
- 3: O1-C2-O3-H19 180°; O1-C2-C4-C5 -1°; C8-C9-C10-C11 -39° | 6.3
- 4: O1-C2-O3-H19 -179°; O1-C2-C4-C5 -179°; C8-C9-C10-C11 141° | 23.9

## O=C(O)c1cc2ccc(C(F)(F)F)cc2o1

- 1: O1-C2-O3-H17 0°; O1-C2-C4-C5 0°; C8-C9-C10-F11 33° | 0.0
- 2: O1-C2-O3-H17 0°; O1-C2-C4-C5 179°; C8-C9-C10-F11 -87° | 0.4
- 3: O1-C2-O3-H17 -180°; O1-C2-C4-C5 1°; C8-C9-C10-F11 -32° | 8.0
- 4: O1-C2-O3-H17 175°; O1-C2-C4-C5 170°; C8-C9-C10-F11 -61° | 25.0

## O=C(O)c1cc2ccc(Cl)cc2o1

- 1: O1-C2-O3-H14 0°; O1-C2-C4-C5 0° | 0.0
- 2: O1-C2-O3-H14 0°; O1-C2-C4-C5 -180° | 0.3
- 3: O1-C2-O3-H14 -180°; O1-C2-C4-C5 0° | 7.4
- 4: O1-C2-O3-H14 178°; O1-C2-C4-C5 177° | 24.9

18
O=C(O)c1cc2ccc(Cl)cc2o1 conformer 1, 0.0 kJ/mol
O -0.8178 3.8247 -0.9633
C -1.3566 2.8188 -0.5779
O -2.6701 2.7198 -0.3237
C -0.6344 1.5652 -0.3384
C 0.6879 1.3078 -0.4955
C 0.8618 -0.0668 -0.1279
C 1.9408 -0.9560 -0.0629
C 1.7028 -2.2530 0.3513
C 0.4049 -2.6618 0.6979
Cl 0.1659 -4.2970 1.2091
C -0.6866 -1.8125 0.6467
C -0.4129 -0.5196 0.2269
O -1.3322 0.4714 0.1014
H -3.0434 3.5901 -0.5124
H 1.4224 2.0182 -0.8304
H 2.9391 -0.6422 -0.3304
H 2.5077 -2.9694 0.4143
H -1.6793 -2.1378 0.9152

18
O=C(O)c1cc2ccc(Cl)cc2o1 conformer 2, 0.3 kJ/mol
O -1.0885 -2.1946 -3.0806
C -1.0084 -2.3352 -1.8906
O -1.3372 -3.4718 -1.2432
C -0.5482 -1.3116 -0.9465
C -0.4078 -1.3325 0.4034
C 0.0775 -0.0315 0.7626
C 0.4253 0.6137 1.9551
C 0.8642 1.9230 1.8929
C 0.9572 2.5833 0.6570
Cl 1.5146 4.2208 0.6374
C 0.6229 1.9793 -0.5423
C 0.1854 0.6670 -0.4437
O -0.1942 -0.1087 -1.4900
H -1.6297 -4.0903 -1.9235
H -0.6259 -2.1697 1.0420
H 0.3546 0.1061 2.9060
H 1.1402 2.4565 2.7897
H 0.6980 2.4962 -1.4859

18
O=C(O)c1cc2ccc(Cl)cc2o1 conformer 3, 7.4 kJ/mol
O 4.0181 -0.0940 -0.9842
C 2.9283 -0.2322 -1.4626
O 2.7487 -0.5182 -2.7640
C 1.6926 -0.0995 -0.6691
C 1.5123 0.1848 0.6410
C 0.0916 0.1871 0.8500
C -0.7548 0.4051 1.9423
C -2.1212 0.3222 1.7467
C -2.6414 0.0250 0.4777
Cl -4.3574 -0.0649 0.2885
C -1.8365 -0.1977 -0.6270
C -0.4742 -0.1058 -0.3937
O 0.4985 -0.2835 -1.3311
H 1.8052 -0.5886 -2.9504
H 2.3008 0.3665 1.3493
H -0.3553 0.6339 2.9194
H -2.8066 0.4843 2.5646
H -2.2486 -0.4244 -1.5976

18
O=C(O)c1cc2ccc(Cl)cc2o1 conformer 4, 24.9 kJ/mol
O 0.0434 -2.0298 -3.4418
C -0.0318 -2.3248 -2.2864
O -0.1339 -3.6147 -1.8978
C -0.0256 -1.3340 -1.1891
C -0.1580 -1.4502 0.1595
C -0.0767 -0.1166 0.6814
C -0.1355 0.4673 1.9516
C -0.0124 1.8405 2.0496
C 0.1676 2.6231 0.8972
Cl 0.3173 4.3356 1.0807
C 0.2303 2.0806 -0.3743
C 0.1024 0.7011 -0.4368
O 0.1330 -0.0353 -1.5758
H -0.1599 -3.6754 -0.9390
H -0.3024 -2.3554 0.7254
H -0.2744 -0.1334 2.8386
H -0.0524 2.3311 3.0101
H 0.3687 2.6904 -1.2530

## O=C(O)c1cc2ccc(O)cc2o1

- 1: O1-C2-O3-H14 0°; O1-C2-C4-C5 -179°; C8-C9-O10-H18 180° | 0.0
- 2: O1-C2-O3-H14 0°; O1-C2-C4-C5 0°; C8-C9-O10-H18 179° | 0.2
- 3: O1-C2-O3-H14 0°; O1-C2-C4-C5 -180°; C8-C9-O10-H18 -1° | 0.9
- 4: O1-C2-O3-H14 -180°; O1-C2-C4-C5 0°; C8-C9-O10-H18 0° | 6.8
- 5: O1-C2-O3-H14 180°; O1-C2-C4-C5 0°; C8-C9-O10-H18 -180° | 7.3

19
O=C(O)c1cc2ccc(O)cc2o1 conformer 1, 0.0 kJ/mol
O -2.1374 -3.4371 0.4289
C -2.4016 -2.3216 0.0672
O -3.6358 -1.9339 -0.3193
C -1.4541 -1.2099 -0.0154
C -1.6155 0.0864 -0.3851
C -0.3241 0.6937 -0.2534
C 0.2154 1.9706 -0.4599
C 1.5572 2.1703 -0.2114
C 2.3734 1.1164 0.2404
O 3.6825 1.4255 0.4522
C 1.8712 -0.1573 0.4550
C 0.5178 -0.3258 0.1966
O -0.1624 -1.4890 0.3442
H -4.1954 -2.7152 -0.2328
H -2.5403 0.5333 -0.7039
H -0.4023 2.7863 -0.8069
H 2.0154 3.1372 -0.3568
H 4.1471 0.6434 0.7580
H 2.4888 -0.9734 0.8025

19
O=C(O)c1cc2ccc(O)cc2o1 conformer 2, 0.2 kJ/mol
O -3.5343 -1.3027 1.9353
C -3.0850 -1.0261 0.8515
O -3.7952 -1.0825 -0.2875
C -1.7040 -0.5915 0.6402
C -0.7153 -0.4270 1.5544
C 0.4306 0.0131 0.8156
C 1.7531 0.3620 1.1218
C 2.5892 0.7524 0.0968
C 2.1297 0.8003 -1.2325
O 3.0409 1.1977 -2.1636
C 0.8288 0.4618 -1.5691
C 0.0124 0.0738 -0.5157
O -1.2883 -0.2933 -0.6338
H -4.6783 -1.3768 -0.0318
H -0.8141 -0.6008 2.6111
H 2.1162 0.3268 2.1388
H 3.6156 1.0290 0.2865
H 2.6319 1.1883 -3.0316
H 0.4661 0.4956 -2.5868

19
O=C(O)c1cc2ccc(O)cc2o1 conformer 3, 0.9 kJ/mol
O 0.8746 3.7916 1.3914
C -0.1042 3.0944 1.3733
O -1.2976 3.4675 1.8832
C -0.1757 1.7464 0.8075
C -1.2028 0.8640 0.7163
C -0.6657 -0.2917 0.0600
C -1.1567 -1.5381 -0.3408
C -0.2924 -2.4155 -0.9683
C 1.0518 -2.0700 -1.2001
O 1.9070 -2.9328 -1.8161
C 1.5671 -0.8427 -0.8148
C 0.6767 0.0146 -0.1900
O 0.9810 1.2566 0.2633
H -1.1666 4.3575 2.2323
H -2.2029 1.0317 1.0742
H -2.1863 -1.8156 -0.1677
H -0.6467 -3.3868 -1.2893
H 1.4405 -3.7459 -2.0196
H 2.5989 -0.5853 -0.9949

19
O=C(O)c1cc2ccc(O)cc2o1 conformer 4, 6.8 kJ/mol
O -3.3697 -2.5394 1.1215
C -2.5810 -1.7598 1.5764
O -2.5848 -1.4191 2.8784
C -1.5442 -1.1080 0.7595
C -1.2603 -1.2128 -0.5586
C -0.1472 -0.3368 -0.7928
C 0.6237 0.0273 -1.9006
C 1.6479 0.9392 -1.7219
C 1.9147 1.4935 -0.4575
O 2.9210 2.3915 -0.2735
C 1.1678 1.1525 0.6601
C 0.1518 0.2380 0.4463
O -0.6977 -0.2285 1.4037
H -1.8786 -0.7830 3.0433
H -1.7893 -1.8371 -1.2565
H 0.4292 -0.3907 -2.8775
H 2.2592 1.2371 -2.5641
H 3.3583 2.5523 -1.1122
H 1.3791 1.5838 1.6260